Heats of reaction (calculated, isolated molecules, 298.15 K, from a machine-learned potential, ±0.5 kcal/mol)

| reaction | type | heat of reaction (kcal/mol) |
| --- | --- | --- |
| OB(O)C1=CCC1 + [H][H] -> OB(O)C1CCC1 | hydrogenation of the C=C bond | -27.5 |
| OB(O)C1=CCC1 + ClCl -> OB(O)C1=CCC1Cl + Cl | chlorination of a saturated carbon | -32.6 |
| OB(O)C1=CCC1 + ClCl -> OB(O)C1=CC(Cl)C1 + Cl | chlorination of a saturated carbon | -30.5 |
| OB(O)C1=CCC1 + O -> OB(O)C1CCC1O | addition of water to the C=C bond | -14.5 |
| OB(O)C1=CCC1 + Br -> OB(O)C1(Br)CCC1 | addition of hydrogen bromide to the C=C bond | -20.3 |
| OB(O)C1=CCC1 + BrBr -> OB(O)C1(Br)CCC1Br | addition of bromine to the C=C bond | -33.8 |
| OB(O)C1=CCC1 + O -> OB(O)C1(O)CCC1 | addition of water to the C=C bond | -13.6 |
| OB(O)C1=CCC1 + Br -> OB(O)C1CCC1Br | addition of hydrogen bromide to the C=C bond | -19.3 |